## Calculated conformers (gas phase, atoms numbered as in the SMILES, hydrogens last, ±0.4 kJ/mol)

### CC(=O)N/C=C(/CCO)C1CC1

conformer	shape	relative energy (kJ/mol)
1	C1-C2-N4-C5 -179°; C2-N4-C5-C6 -179°; C5-C6-C7-C8 -123°; C6-C7-C8-O9 54°; C7-C8-O9-H22 51°	0.00
2	C1-C2-N4-C5 -179°; C2-N4-C5-C6 179°; C5-C6-C7-C8 -114°; C6-C7-C8-O9 -175°; C7-C8-O9-H22 -64°	1.18
3	C1-C2-N4-C5 1°; C2-N4-C5-C6 179°; C5-C6-C7-C8 -108°; C6-C7-C8-O9 63°; C7-C8-O9-H22 -48°	1.68
4	C1-C2-N4-C5 -178°; C2-N4-C5-C6 179°; C5-C6-C7-C8 -114°; C6-C7-C8-O9 -179°; C7-C8-O9-H22 62°	2.53
5	C1-C2-N4-C5 -178°; C2-N4-C5-C6 177°; C5-C6-C7-C8 -100°; C6-C7-C8-O9 -63°; C7-C8-O9-H22 -177°	2.82

### CC(=O)N/C=C(\CCO)C1CC1

conformer	shape	relative energy (kJ/mol)
1	C1-C2-N4-C5 -172°; C2-N4-C5-C6 -170°; C5-C6-C7-C8 -86°; C6-C7-C8-O9 72°; C7-C8-O9-H22 -172°; hydrogen bond N4-H···O9 2.05 Å	0.00
2	C1-C2-N4-C5 178°; C2-N4-C5-C6 175°; C5-C6-C7-C8 -18°; C6-C7-C8-O9 74°; C7-C8-O9-H22 56°; hydrogen bond N4-H···O9 1.86 Å	6.09
3	C1-C2-N4-C5 174°; C2-N4-C5-C6 61°; C5-C6-C7-C8 -122°; C6-C7-C8-O9 47°; C7-C8-O9-H22 38°; hydrogen bond O9-H···O3 1.88 Å	7.58
4	C1-C2-N4-C5 -1°; C2-N4-C5-C6 165°; C5-C6-C7-C8 90°; C6-C7-C8-O9 -61°; C7-C8-O9-H22 69°	9.40
5	C1-C2-N4-C5 -178°; C2-N4-C5-C6 176°; C5-C6-C7-C8 90°; C6-C7-C8-O9 175°; C7-C8-O9-H22 62°	14.59

### O=C[C@H](COc1ccccc1)N=O

conformer	shape	relative energy (kJ/mol)
1	O1-C2-C3-C4 -9°; C2-C3-C4-O5 172°; C3-C4-O5-C6 178°; C4-O5-C6-C7 -177°; C2-C3-N12-O13 -75°	0.00
2	O1-C2-C3-C4 -59°; C2-C3-C4-O5 -59°; C3-C4-O5-C6 -179°; C4-O5-C6-C7 178°; C2-C3-N12-O13 -40°	3.35
3	O1-C2-C3-C4 -19°; C2-C3-C4-O5 165°; C3-C4-O5-C6 -74°; C4-O5-C6-C7 -9°; C2-C3-N12-O13 -69°	4.10
4	O1-C2-C3-C4 -76°; C2-C3-C4-O5 178°; C3-C4-O5-C6 178°; C4-O5-C6-C7 3°; C2-C3-N12-O13 -128°	5.55

### Nc1ccc(COC(=S)Cc2cccs2)cc1

conformer	shape	relative energy (kJ/mol)
1	H18-N1-C2-C3 -28°; C4-C5-C6-O7 -55°; C5-C6-O7-C8 -75°; C6-O7-C8-S9 -15°; O7-C8-C10-C11 -71°	0.00
2	H18-N1-C2-C3 157°; C4-C5-C6-O7 -106°; C5-C6-O7-C8 -174°; C6-O7-C8-S9 -5°; O7-C8-C10-C11 -74°	1.15
3	H18-N1-C2-C3 -27°; C4-C5-C6-O7 -102°; C5-C6-O7-C8 -176°; C6-O7-C8-S9 -4°; O7-C8-C10-C11 -74°	1.29
4	H18-N1-C2-C3 25°; C4-C5-C6-O7 -104°; C5-C6-O7-C8 -170°; C6-O7-C8-S9 -5°; O7-C8-C10-C11 -70°	2.66
5	H18-N1-C2-C3 157°; C4-C5-C6-O7 -71°; C5-C6-O7-C8 173°; C6-O7-C8-S9 5°; O7-C8-C10-C11 74°	2.69

### O=C(O)Cc1ccc(Cl)[nH]1

conformer	shape	relative energy (kJ/mol)
1	O1-C2-O3-H11 1°; O1-C2-C4-C5 32°; C2-C4-C5-C6 147°; hydrogen bond N10-H···O1 2.17 Å	0.00
2	O1-C2-O3-H11 -1°; O1-C2-C4-C5 115°; C2-C4-C5-C6 -124°	5.50
3	O1-C2-O3-H11 177°; O1-C2-C4-C5 -152°; C2-C4-C5-C6 -95°	17.67
4	O1-C2-O3-H11 -179°; O1-C2-C4-C5 28°; C2-C4-C5-C6 148°; hydrogen bond N10-H···O1 2.13 Å	21.38

### Nc1cc([C@H](OCO)[C@H]2CNC[C@@H]2F)cc(C(F)(F)F)c1

conformer	shape	relative energy (kJ/mol)
1	H22-N1-C2-C3 -25°; C3-C4-C5-O6 24°; C4-C5-O6-C7 78°; C5-O6-C7-O8 71°; O6-C7-O8-H28 68°	0.00
2	H22-N1-C2-C3 157°; C3-C4-C5-O6 -160°; C4-C5-O6-C7 96°; C5-O6-C7-O8 -60°; O6-C7-O8-H28 -62°	3.58
3	H22-N1-C2-C3 157°; C3-C4-C5-O6 -134°; C4-C5-O6-C7 92°; C5-O6-C7-O8 -63°; O6-C7-O8-H28 -59°	8.23
4	H22-N1-C2-C3 -157°; C3-C4-C5-O6 20°; C4-C5-O6-C7 161°; C5-O6-C7-O8 108°; O6-C7-O8-H28 -44°; hydrogen bond O8-H···N11 1.86 Å	8.57
5	H22-N1-C2-C3 -25°; C3-C4-C5-O6 28°; C4-C5-O6-C7 81°; C5-O6-C7-O8 -84°; O6-C7-O8-H28 70°	10.42